Calculated bond strengths (isolated molecules, 298.15 K, machine-learned potential, ±0.5 kcal/mol)

O=C(O)CNC(=O)CF:

bond	radicals formed	bond dissociation enthalpy (kcal/mol)
C-O	O=[C]CNC(=O)CF + [OH] (hydroxyl radical)	110.4
C-C	O=[C]O + [CH2]NC(=O)CF	85.7
C-N	[CH2]C(=O)O + [NH]C(=O)CF	95.8
C-N	[NH]CC(=O)O + O=[C]CF	100.1
C-C	O=[C]NCC(=O)O + [CH2]F	89.5
C-F	[CH2]C(=O)NCC(=O)O + [F] (fluorine atom)	108.0
O-H	[O]C(=O)CNC(=O)CF + [H] (hydrogen atom)	111.6
C-H	O=C(O)[CH]NC(=O)CF + [H] (hydrogen atom)	84.7
N-H	O=C(O)C[N]C(=O)CF + [H] (hydrogen atom)	112.8
C-H	O=C(O)CNC(=O)[CH]F + [H] (hydrogen atom)	95.3

O=C(O)CNC(=O)CN[N+](=O)[O-]:

bond	radicals formed	bond dissociation enthalpy (kcal/mol)
C-O	O=[C]CNC(=O)CN[N+](=O)[O-] + [OH] (hydroxyl radical)	111.4
C-C	O=[C]O + [CH2]NC(=O)CN[N+](=O)[O-]	86.7
C-N	[CH2]C(=O)O + [NH]C(=O)CN[N+](=O)[O-]	93.7
C-N	[NH]CC(=O)O + O=[C]CN[N+](=O)[O-]	99.4
C-C	O=[C]NCC(=O)O + [CH2]N[N+](=O)[O-]	82.7
C-N	[CH2]C(=O)NCC(=O)O + [NH][N+](=O)[O-]	87.1
O-H	[O]C(=O)CNC(=O)CN[N+](=O)[O-] + [H] (hydrogen atom)	112.3
C-H	O=C(O)[CH]NC(=O)CN[N+](=O)[O-] + [H] (hydrogen atom)	85.3
N-H	O=C(O)C[N]C(=O)CN[N+](=O)[O-] + [H] (hydrogen atom)	111.7
C-H	O=C(O)CNC(=O)[CH]N[N+](=O)[O-] + [H] (hydrogen atom)	86.7
N-H	O=C(O)CNC(=O)C[N][N+](=O)[O-] + [H] (hydrogen atom)	103.1
N-N	[NH]CC(=O)NCC(=O)O + O=[N+][O-]	48.8

O=C(O)CNC(=O)CO:

bond	radicals formed	bond dissociation enthalpy (kcal/mol)
C-O	O=[C]CNC(=O)CO + [OH] (hydroxyl radical)	111.0
C-C	O=[C]O + [CH2]NC(=O)CO	86.5
C-N	[CH2]C(=O)O + [NH]C(=O)CO	92.9
C-N	[NH]CC(=O)O + O=[C]CO	99.3
C-C	O=[C]NCC(=O)O + [CH2]O	86.8
C-O	[CH2]C(=O)NCC(=O)O + [OH] (hydroxyl radical)	91.8
O-H	[O]C(=O)CNC(=O)CO + [H] (hydrogen atom)	112.1
C-H	O=C(O)[CH]NC(=O)CO + [H] (hydrogen atom)	84.7
N-H	O=C(O)C[N]C(=O)CO + [H] (hydrogen atom)	109.9
C-H	O=C(O)CNC(=O)[CH]O + [H] (hydrogen atom)	85.9
O-H	[O]CC(=O)NCC(=O)O + [H] (hydrogen atom)	106.2

O=C(O)CNC(=O)COP(=O)(O)O:

bond	radicals formed	bond dissociation enthalpy (kcal/mol)
C-O	O=[C]CNC(=O)COP(=O)(O)O + [OH] (hydroxyl radical)	112.3
C-C	O=[C]O + [CH2]NC(=O)COP(=O)(O)O	89.0
C-N	[CH2]C(=O)O + [NH]C(=O)COP(=O)(O)O	96.8
C-N	[NH]CC(=O)O + O=[C]COP(=O)(O)O	103.4
C-C	O=[C]NCC(=O)O + [CH2]OP(=O)(O)O	93.8
C-O	[CH2]C(=O)NCC(=O)O + [O]P(=O)(O)O	94.1
O-P	[O]CC(=O)NCC(=O)O + O=[P](O)O	117.1
O-P	O=C(O)CNC(=O)CO[P](=O)O + [OH] (hydroxyl radical)	125.6
O-H	[O]C(=O)CNC(=O)COP(=O)(O)O + [H] (hydrogen atom)	115.2
C-H	O=C(O)[CH]NC(=O)COP(=O)(O)O + [H] (hydrogen atom)	89.8
N-H	O=C(O)C[N]C(=O)COP(=O)(O)O + [H] (hydrogen atom)	110.3
C-H	O=C(O)CNC(=O)[CH]OP(=O)(O)O + [H] (hydrogen atom)	96.8
O-H	[O]P(=O)(O)OCC(=O)NCC(=O)O + [H] (hydrogen atom)	118.6

O=C(O)CNC(=O)CS:

bond	radicals formed	bond dissociation enthalpy (kcal/mol)
C-O	O=[C]CNC(=O)CS + [OH] (hydroxyl radical)	109.7
C-C	O=[C]O + [CH2]NC(=O)CS	85.3
C-N	[CH2]C(=O)O + [NH]C(=O)CS	93.1
C-N	[NH]CC(=O)O + O=[C]CS	97.7
C-C	O=[C]NCC(=O)O + [CH2]S	82.1
C-S	[CH2]C(=O)NCC(=O)O + [SH] (sulfanyl radical)	70.8
O-H	[O]C(=O)CNC(=O)CS + [H] (hydrogen atom)	110.7
C-H	O=C(O)[CH]NC(=O)CS + [H] (hydrogen atom)	84.0
N-H	O=C(O)C[N]C(=O)CS + [H] (hydrogen atom)	109.4
C-H	O=C(O)CNC(=O)[CH]S + [H] (hydrogen atom)	86.3
S-H	O=C(O)CNC(=O)C[S] + [H] (hydrogen atom)	86.8

O=C(O)CNC(=O)C[N+](=O)[O-]:

bond	radicals formed	bond dissociation enthalpy (kcal/mol)
C-O	O=[C]CNC(=O)C[N+](=O)[O-] + [OH] (hydroxyl radical)	109.9
C-C	O=[C]O + [CH2]NC(=O)C[N+](=O)[O-]	85.2
C-N	[CH2]C(=O)O + [NH]C(=O)C[N+](=O)[O-]	94.1
C-N	[NH]CC(=O)O + O=[C]C[N+](=O)[O-]	99.3
C-C	O=[C]NCC(=O)O + [CH2][N+](=O)[O-]	85.3
O-H	[O]C(=O)CNC(=O)C[N+](=O)[O-] + [H] (hydrogen atom)	111.3
C-H	O=C(O)[CH]NC(=O)C[N+](=O)[O-] + [H] (hydrogen atom)	85.3
N-H	O=C(O)C[N]C(=O)C[N+](=O)[O-] + [H] (hydrogen atom)	111.0
C-H	O=C(O)CNC(=O)[CH][N+](=O)[O-] + [H] (hydrogen atom)	96.4
C-N	[CH2]C(=O)NCC(=O)O + O=[N+][O-]	54.0

O=CCC(=O)NCBr:

bond	radicals formed	bond dissociation enthalpy (kcal/mol)
C-C	[CH]=O (formyl radical) + [CH2]C(=O)NCBr	79.9
C-C	[CH2]C=O + O=[C]NCBr	82.4
C-N	O=[C]CC=O + [NH]CBr	98.9
C-N	[NH]C(=O)CC=O + [CH2]Br	98.0
C-Br	[CH2]NC(=O)CC=O + [Br] (bromine atom)	63.8
C-H	O=[C]CC(=O)NCBr + [H] (hydrogen atom)	90.7
C-H	O=C[CH]C(=O)NCBr + [H] (hydrogen atom)	90.2
N-H	O=CCC(=O)[N]CBr + [H] (hydrogen atom)	111.3
C-H	O=CCC(=O)N[CH]Br + [H] (hydrogen atom)	95.8

O=CCC(=O)NCC1CC1:

bond	radicals formed	bond dissociation enthalpy (kcal/mol)
C-C	[CH]=O (formyl radical) + [CH2]C(=O)NCC1CC1	80.6
C-C	[CH2]C=O + O=[C]NCC1CC1	80.9
C-N	O=[C]CC=O + [NH]CC1CC1	99.4
C-N	[NH]C(=O)CC=O + [CH2]C1CC1	95.8
C-C	[CH2]NC(=O)CC=O + [CH]1CC1	92.2
C-H	O=[C]CC(=O)NCC1CC1 + [H] (hydrogen atom)	90.0
C-H	O=C[CH]C(=O)NCC1CC1 + [H] (hydrogen atom)	89.8
N-H	O=CCC(=O)[N]CC1CC1 + [H] (hydrogen atom)	109.6
C-H	O=CCC(=O)N[CH]C1CC1 + [H] (hydrogen atom)	92.3
C-H	O=CCC(=O)NC[C]1CC1 + [H] (hydrogen atom)	106.8
C-H	O=CCC(=O)NCC1[CH]C1 + [H] (hydrogen atom)	108.9